Calculated tautomers (isolated molecules, 298.15 K, ±3 kJ/mol):

tautomer A: tautomer B | ΔH (A to B) (kJ/mol) | ΔG (A to B) (kJ/mol) | B at equilibrium (%)
C=CC(Cc1ccc(C#N)cc1)N=O: C=CC(Cc1ccc(C#N)cc1)=NO | -87.1 | -82.6 | >99